Reaction thermochemistry, computed (isolated molecules, 298.15 K, from a machine-learned potential, ±0.6 kcal/mol):

| reaction | heat of reaction (kcal/mol) |
| --- | --- |
| CS(=O)C(Cl)CC(F)F + ClCl = CS(=O)C(Cl)(Cl)CC(F)F + Cl | -23.8 |